**Computed isomers (gas phase, 298.15 K)**

**C17H19NO2 (±1.3 kJ/mol)**

isomer	ΔH relative to the lowest isomer listed (kJ/mol)
CC(=O)N[C@H]1CCC[C@@H]1Oc1ccc2ccccc2c1	5.3
CC(=O)N[C@H]1CCC[C@H]1Oc1ccc2ccccc2c1	0.0

**C16H27N3O4S (±1.4 kJ/mol)**

isomer	ΔH relative to the lowest isomer listed (kJ/mol)
CO[C@H](N[C@H](C)[C@@H]1CC[C@@H](S(C)(=O)=O)C1)[C@H]1CCc2onnc2C1	16.6
CO[C@H](N[C@H](C)[C@@H]1CC[C@H](S(C)(=O)=O)C1)[C@H]1CCc2onnc2C1	6.4
CO[C@H](N[C@H](C)[C@H]1CC[C@@H](S(C)(=O)=O)C1)[C@H]1CCc2onnc2C1	0.2
CO[C@H](N[C@H](C)[C@H]1CC[C@H](S(C)(=O)=O)C1)[C@@H]1CCc2onnc2C1	0.0

**C10H17FN4OS (±1.1 kJ/mol)**

isomer	ΔH relative to the lowest isomer listed (kJ/mol)
CN(c1nncs1)[C@]1(F)NCCC[C@H]1CCO	10.6
CN(c1nncs1)[C@]1(F)NCCC[C@@H]1CCO	0.0

**C4H7F3O3Si (±2 kJ/mol)**

isomer	ΔH relative to the lowest isomer listed (kJ/mol)
O=C(COC(F)(F)F)[C@H](O)[SiH3]	208.1
O=C(COC(F)(F)F)OC[SiH3]	183.5
O=C(C[SiH3])OCOC(F)(F)F	134.8
O=C(O)[C@H](C[SiH3])OC(F)(F)F	119.3
CC(=O)[SiH2]OCOC(F)(F)F	92.1
COC(=O)CO[SiH2]C(F)(F)F	73.1
COC(=O)[SiH2]OCC(F)(F)F	67.1
FC(F)(F)O[SiH2]OC[C@H]1CO1	33.4
CC(=O)O[SiH2]COC(F)(F)F	0.0

**C5H9NO (±0.7 kJ/mol)**

isomer	ΔH relative to the lowest isomer listed (kJ/mol)
C/C=N\C(=O)CC	6.2
C/C=N/C(=O)CC	0.0

**C12H17N3O3S3 (±4 kJ/mol)**

isomer	ΔH relative to the lowest isomer listed (kJ/mol)
CO[C@]1(S(C)(=O)=O)[C@H](SC)CS[C@@]1(C)C#Cc1ncn[nH]1	342.2
CC(=O)Nc1ccc(C)c(NS(=O)(=O)[C@H]2CCSCS2)n1	0.0